Computed conformers (isolated molecules, atoms numbered as in the SMILES, hydrogens last, from a machine-learned potential, ±0.4 kJ/mol):

O=C([C@H]1CCCCCSC1)[C@@H]1C[C@]2(F)[C@H]1[C@H]2[N+](=O)[O-]:

| conformer | shape | ΔE (kJ/mol) |
| --- | --- | --- |
| 1 | O1-C2-C3-C4 -149°; O1-C2-C11-C12 -12°; C15-C16-N17-O18 17° | 0.00 |
| 2 | O1-C2-C3-C4 16°; O1-C2-C11-C12 115°; C15-C16-N17-O18 -162° | 0.56 |
| 3 | O1-C2-C3-C4 -73°; O1-C2-C11-C12 -118°; C15-C16-N17-O18 18° | 1.88 |
| 4 | O1-C2-C3-C4 10°; O1-C2-C11-C12 113°; C15-C16-N17-O18 -162° | 10.36 |
| 5 | O1-C2-C3-C4 -133°; O1-C2-C11-C12 -144°; C15-C16-N17-O18 -162° | 12.34 |

c1nnc2cncc(NCc3cc(CC4CCCC4)c[nH]3)c2n1:

| conformer | shape | ΔE (kJ/mol) |
| --- | --- | --- |
| 1 | C7-C8-N9-C10 19°; C8-N9-C10-C11 -76°; N9-C10-C11-C12 149°; C12-C13-C14-C15 69°; C13-C14-C15-C16 64° | 0.00 |
| 2 | C7-C8-N9-C10 -17°; C8-N9-C10-C11 -177°; N9-C10-C11-C12 120°; C12-C13-C14-C15 68°; C13-C14-C15-C16 63° | 2.63 |
| 3 | C7-C8-N9-C10 22°; C8-N9-C10-C11 76°; N9-C10-C11-C12 110°; C12-C13-C14-C15 63°; C13-C14-C15-C16 62° | 4.67 |
| 4 | C7-C8-N9-C10 17°; C8-N9-C10-C11 178°; N9-C10-C11-C12 -120°; C12-C13-C14-C15 -82°; C13-C14-C15-C16 -62° | 4.92 |
| 5 | C7-C8-N9-C10 -22°; C8-N9-C10-C11 -76°; N9-C10-C11-C12 -109°; C12-C13-C14-C15 -82°; C13-C14-C15-C16 -61° | 7.05 |

CC(=O)NC(=O)c1ccc(O)s1:

| conformer | shape | ΔE (kJ/mol) |
| --- | --- | --- |
| 1 | C1-C2-N4-C5 0°; C2-N4-C5-O6 0°; N4-C5-C7-C8 0°; C9-C10-O11-H19 179° | 0.00 |
| 2 | C1-C2-N4-C5 0°; C2-N4-C5-O6 0°; N4-C5-C7-C8 180°; C9-C10-O11-H19 0° | 3.30 |
| 3 | C1-C2-N4-C5 0°; C2-N4-C5-O6 0°; N4-C5-C7-C8 -179°; C9-C10-O11-H19 -178° | 5.05 |
| 4 | C1-C2-N4-C5 -170°; C2-N4-C5-O6 157°; N4-C5-C7-C8 -7°; C9-C10-O11-H19 0° | 16.20 |
| 5 | C1-C2-N4-C5 168°; C2-N4-C5-O6 -152°; N4-C5-C7-C8 9°; C9-C10-O11-H19 -180° | 16.21 |

C1CC[C@H](N[C@H]2CC[C@@H]3C[C@H]4OSC[C@@]342)NC1:

| conformer | shape | ΔE (kJ/mol) |
| --- | --- | --- |
| 1 | C3-C4-N5-C6 79°; C4-N5-C6-C7 77°; N5 on C4 axial | 0.00 |
| 2 | C3-C4-N5-C6 154°; C4-N5-C6-C7 -38°; N5 on C4 axial | 10.30 |
| 3 | C3-C4-N5-C6 150°; C4-N5-C6-C7 68°; N5 on C4 equatorial | 11.03 |
| 4 | C3-C4-N5-C6 -61°; C4-N5-C6-C7 162°; N5 on C4 equatorial | 12.72 |
| 5 | C3-C4-N5-C6 -39°; C4-N5-C6-C7 156°; N5 on C4 equatorial | 17.02 |

N#C[C@]12CNCC[C@H]1CC[C@@H]2C(=O)Cc1ccc(O/C=N\O)cc1:

| conformer | shape | ΔE (kJ/mol) |
| --- | --- | --- |
| 1 | C10-C11-C12-O13 -129°; C11-C12-C14-C15 62°; C12-C14-C15-C16 61°; C17-C18-O19-C20 -41°; C18-O19-C20-N21 166°; C2 on C3 equatorial; C11 on C3 axial; C9 on C8 equatorial | 0.00 |
| 2 | C10-C11-C12-O13 -87°; C11-C12-C14-C15 73°; C12-C14-C15-C16 62°; C17-C18-O19-C20 39°; C18-O19-C20-N21 -162°; C2 on C3 equatorial; C11 on C3 axial; C9 on C8 equatorial | 4.00 |
| 3 | C10-C11-C12-O13 -4°; C11-C12-C14-C15 174°; C12-C14-C15-C16 -76°; C17-C18-O19-C20 141°; C18-O19-C20-N21 167°; C2 on C3 equatorial; C11 on C3 axial; C9 on C8 equatorial | 4.71 |
| 4 | C10-C11-C12-O13 -132°; C11-C12-C14-C15 54°; C12-C14-C15-C16 -120°; C17-C18-O19-C20 38°; C18-O19-C20-N21 -157°; C2 on C3 equatorial; C11 on C3 axial; C9 on C8 equatorial | 6.51 |
| 5 | C10-C11-C12-O13 -2°; C11-C12-C14-C15 -177°; C12-C14-C15-C16 -81°; C17-C18-O19-C20 -39°; C18-O19-C20-N21 161°; C2 on C3 equatorial; C11 on C3 axial; C9 on C8 equatorial | 9.85 |

N#C[C@]12CNCC[C@@H]1CC[C@H]2C(=O)Cc1ccc(O/C=N\O)cc1:

| conformer | shape | ΔE (kJ/mol) |
| --- | --- | --- |
| 1 | C10-C11-C12-O13 28°; C11-C12-C14-C15 -156°; C12-C14-C15-C16 -71°; C17-C18-O19-C20 40°; C18-O19-C20-N21 -165°; C2 on C3 axial; C11 on C3 equatorial; C9 on C8 equatorial | 0.00 |
| 2 | C10-C11-C12-O13 34°; C11-C12-C14-C15 -175°; C12-C14-C15-C16 -104°; C17-C18-O19-C20 -40°; C18-O19-C20-N21 166°; C2 on C3 axial; C11 on C3 equatorial; C9 on C8 equatorial | 2.74 |
| 3 | C10-C11-C12-O13 27°; C11-C12-C14-C15 -153°; C12-C14-C15-C16 -69°; C17-C18-O19-C20 22°; C18-O19-C20-N21 54°; C2 on C3 axial; C11 on C3 equatorial; C9 on C8 equatorial | 8.06 |
| 4 | C10-C11-C12-O13 28°; C11-C12-C14-C15 -158°; C12-C14-C15-C16 -72°; C17-C18-O19-C20 -28°; C18-O19-C20-N21 -53°; C2 on C3 axial; C11 on C3 equatorial; C9 on C8 equatorial | 8.33 |
| 5 | C10-C11-C12-O13 82°; C11-C12-C14-C15 173°; C12-C14-C15-C16 90°; C17-C18-O19-C20 -160°; C18-O19-C20-N21 54°; C2 on C3 axial; C11 on C3 equatorial; C9 on C8 equatorial | 14.94 |